# Conformers, calculated (gas phase, atoms numbered as in the SMILES, hydrogens last, from a machine-learned potential, ±0.1 kcal/mol)

## O=S(=O)(N[C@@H]1C[C@H](O)c2cccc(CCO)c21)c1nnno1

conformer  shape                                                                                                                                 relative energy (kcal/mol)
1          O1-S2-N4-C5 32°; S2-N4-C5-C6 -77°; C6-C7-O8-H28 73°; C12-C13-C14-C15 -76°; C13-C14-C15-O16 -65°; hydrogen bond N4-H···O16 1.78 Å      0.00
2          O1-S2-N4-C5 31°; S2-N4-C5-C6 -77°; C6-C7-O8-H28 164°; C12-C13-C14-C15 -76°; C13-C14-C15-O16 -64°; hydrogen bond N4-H···O16 1.78 Å     0.65
3          O1-S2-N4-C5 144°; S2-N4-C5-C6 -77°; C6-C7-O8-H28 -167°; C12-C13-C14-C15 -67°; C13-C14-C15-O16 -59°; hydrogen bond O16-H···N19 2.02 Å  0.66
4          O1-S2-N4-C5 -35°; S2-N4-C5-C6 -119°; C6-C7-O8-H28 -167°; C12-C13-C14-C15 84°; C13-C14-C15-O16 57°; hydrogen bond N4-H···O8 2.24 Å     0.68
5          O1-S2-N4-C5 -62°; S2-N4-C5-C6 45°; C6-C7-O8-H28 -59°; C12-C13-C14-C15 108°; C13-C14-C15-O16 75°; hydrogen bond N4-H···O16 2.05 Å      2.66

## CO[C@@H]1CO[C@@H](P(C)C)[C@@H]1C

conformer  shape                                relative energy (kcal/mol)
1          C1-O2-C3-C4 -80°; O5-C6-P7-C8 48°    0.00
2          C1-O2-C3-C4 -147°; O5-C6-P7-C8 48°   1.13
3          C1-O2-C3-C4 -164°; O5-C6-P7-C8 52°   1.42
4          C1-O2-C3-C4 -170°; O5-C6-P7-C8 -63°  1.75
5          C1-O2-C3-C4 -71°; O5-C6-P7-C8 -163°  2.40

## CO[C@@H]1CO[C@@H](P(C)C)[C@H]1C

conformer  shape                                 relative energy (kcal/mol)
1          C1-O2-C3-C4 -168°; O5-C6-P7-C8 -64°   0.00
2          C1-O2-C3-C4 -167°; O5-C6-P7-C8 -171°  0.26
3          C1-O2-C3-C4 -80°; O5-C6-P7-C8 37°     0.34
4          C1-O2-C3-C4 -79°; O5-C6-P7-C8 -170°   0.48
5          C1-O2-C3-C4 -73°; O5-C6-P7-C8 48°     1.22

## CO[C@@H]1CO[C@H](P(C)C)[C@H]1C

conformer  shape                                relative energy (kcal/mol)
1          C1-O2-C3-C4 -78°; O5-C6-P7-C8 -49°   0.00
2          C1-O2-C3-C4 -72°; O5-C6-P7-C8 -49°   0.01
3          C1-O2-C3-C4 -167°; O5-C6-P7-C8 -47°  1.07
4          C1-O2-C3-C4 -159°; O5-C6-P7-C8 -47°  1.09
5          C1-O2-C3-C4 51°; O5-C6-P7-C8 -48°    1.42